# Bond lengths and angles, computed (isolated molecules, atoms numbered as in the SMILES, hydrogens last)

## C=C[C@H](CCO)N/C=C\c1cccs1

bond: length (Å)
C1=C2: 1.331
C2-C3: 1.502
C3-C4: 1.526
C4-C5: 1.522
C5-O6: 1.414
C3-N7: 1.470
N7-C8: 1.392
C8=C9: 1.346
C9-C10: 1.448
C10:C11: 1.376
C11:C12: 1.417
C12:C13: 1.366
C13:S14: 1.712
S14:C10: 1.732

angle: value (degrees)
C1-C2-C3: 124.0
C2-C3-C4: 111.5
C2-C3-N7: 111.9
C4-C3-N7: 109.5
C3-C4-C5: 114.0
C4-C5-O6: 113.6
C3-N7-C8: 116.7
N7-C8-C9: 127.1
C8-C9-C10: 128.3
C9-C10-C11: 126.0
C9-C10-S14: 124.2
C11-C10-S14: 109.8
C10-C11-C12: 113.5
C11-C12-C13: 112.6

## CN(C)/C=C/C=N/[N+](=O)[O-]

bond: length (Å)
C1-N2: 1.446
N2-C3: 1.447
N2-C4: 1.343
C4=C5: 1.364
C5-C6: 1.420
C6=N7: 1.294
N7-N8: 1.438
N8=O9: 1.211
N8-O10: 1.223

angle: value (degrees)
C1-N2-C3: 117.5
C1-N2-C4: 119.9
C3-N2-C4: 120.7
N2-C4-C5: 126.7
C4-C5-C6: 118.6
C5-C6-N7: 120.7
C6-N7-N8: 112.2
N7-N8-O9: 113.6
N7-N8-O10: 121.0
O9-N8-O10: 125.4

## CN(C)/C=C/C=N\[N+](=O)[O-]

bond: length (Å)
C1-N2: 1.447
N2-C3: 1.448
N2-C4: 1.347
C4=C5: 1.360
C5-C6: 1.429
C6=N7: 1.290
N7-N8: 1.426
N8=O9: 1.215
N8-O10: 1.215

angle: value (degrees)
C1-N2-C3: 117.1
C1-N2-C4: 119.4
C3-N2-C4: 120.0
N2-C4-C5: 126.7
C4-C5-C6: 118.8
C5-C6-N7: 128.9
C6-N7-N8: 112.2
N7-N8-O9: 116.6
N7-N8-O10: 116.7
O9-N8-O10: 126.6

## CN(C)/C=C\C=N/[N+](=O)[O-]

bond: length (Å)
C1-N2: 1.444
N2-C3: 1.449
N2-C4: 1.349
C4=C5: 1.365
C5-C6: 1.432
C6=N7: 1.292
N7-N8: 1.428
N8=O9: 1.215
N8-O10: 1.214

angle: value (degrees)
C1-N2-C3: 116.4
C1-N2-C4: 122.9
C3-N2-C4: 119.4
N2-C4-C5: 132.2
C4-C5-C6: 129.2
C5-C6-N7: 127.4
C6-N7-N8: 112.8
N7-N8-O9: 116.5
N7-N8-O10: 116.6
O9-N8-O10: 126.8

## C/C(=C/CC#N)C(=O)O

bond: length (Å)
C1-C2: 1.500
C2=C3: 1.341
C3-C4: 1.507
C4-C5: 1.463
C5#N6: 1.156
C2-C7: 1.483
C7=O8: 1.208
C7-O9: 1.348

angle: value (degrees)
C1-C2-C3: 121.9
C1-C2-C7: 118.2
C3-C2-C7: 119.9
C2-C3-C4: 126.5
C3-C4-C5: 111.2
C4-C5-N6: 179.0
C2-C7-O8: 125.9
C2-C7-O9: 112.1
O8-C7-O9: 122.1